**Electron affinities of radicals (computed, gas phase, 298.15 K, from a machine-learned potential, ±2 kJ/mol)**

radical                 anion                    electron affinity (kJ/mol)
[CH2]S(=O)(=O)CC(=O)CF  [CH2-]S(=O)(=O)CC(=O)CF  264.9
CS(=O)(=O)[CH]C(=O)CF   CS(=O)(=O)[CH-]C(=O)CF   329.4
CS(=O)(=O)CC(=O)[CH]F   CS(=O)(=O)CC(=O)[CH-]F   244.8